Conformers (computed, gas phase, atoms numbered as in the SMILES, hydrogens last, ±0.4 kJ/mol)

FC(F)(F)O[C@H]1CNCc2cn[nH]c21:

| conformer | shape | relative energy (kJ/mol) |
| --- | --- | --- |
| 1 | F1-C2-O5-C6 -64°; C2-O5-C6-C7 139° | 0.00 |
| 2 | F1-C2-O5-C6 58°; C2-O5-C6-C7 139° | 4.01 |
| 3 | F1-C2-O5-C6 -82°; C2-O5-C6-C7 66° | 7.80 |
| 4 | F1-C2-O5-C6 -54°; C2-O5-C6-C7 -58° | 14.41 |
| 5 | F1-C2-O5-C6 -45°; C2-O5-C6-C7 -45° | 17.84 |

FC(F)(F)O[C@H]1CNOC1:

| conformer | shape | relative energy (kJ/mol) |
| --- | --- | --- |
| 1 | F1-C2-O5-C6 -65°; C2-O5-C6-C7 160° | 0.00 |
| 2 | F1-C2-O5-C6 55°; C2-O5-C6-C7 155° | 2.52 |
| 3 | F1-C2-O5-C6 -56°; C2-O5-C6-C7 88° | 3.12 |
| 4 | F1-C2-O5-C6 -65°; C2-O5-C6-C7 156° | 7.28 |
| 5 | F1-C2-O5-C6 -176°; C2-O5-C6-C7 86° | 7.60 |

16
FC(F)(F)O[C@H]1CNOC1 conformer 1, 0.00 kJ/mol
F -0.721 2.810 0.026
C -0.931 1.818 -0.847
F 0.061 1.893 -1.746
F -2.074 2.044 -1.465
O -0.998 0.621 -0.254
C 0.225 0.176 0.371
C -0.138 -0.898 1.391
N 0.089 -2.170 0.714
O 1.275 -1.900 -0.037
C 1.100 -0.607 -0.617
H 0.723 1.033 0.818
H 0.534 -0.848 2.244
H -1.169 -0.811 1.725
H -0.644 -2.299 0.016
H 2.087 -0.179 -0.765
H 0.580 -0.683 -1.574

16
FC(F)(F)O[C@H]1CNOC1 conformer 2, 2.52 kJ/mol
F 1.755 -1.825 -0.814
C 1.113 -1.062 -1.711
F 0.803 -1.810 -2.751
F 1.992 -0.133 -2.108
O -0.010 -0.527 -1.221
C 0.154 0.241 -0.014
C -0.991 1.259 0.047
N -1.608 1.096 1.360
O -1.431 -0.295 1.630
C -0.091 -0.584 1.246
H 1.139 0.703 -0.024
H -0.669 2.289 -0.089
H -1.718 1.001 -0.719
H -1.030 1.572 2.053
H 0.598 -0.272 2.038
H -0.006 -1.653 1.077

16
FC(F)(F)O[C@H]1CNOC1 conformer 3, 3.12 kJ/mol
F -1.323 1.486 1.654
C -1.640 0.186 1.571
F -2.775 0.123 0.862
F -1.887 -0.262 2.786
O -0.660 -0.550 1.037
C -0.214 -0.127 -0.265
C 0.895 0.936 -0.173
N 2.029 0.398 -0.922
O 1.903 -1.013 -0.739
C 0.520 -1.290 -0.917
H -1.079 0.189 -0.843
H 0.607 1.904 -0.574
H 1.183 1.047 0.869
H 1.863 0.547 -1.917
H 0.285 -1.335 -1.985
H 0.294 -2.240 -0.443

16
FC(F)(F)O[C@H]1CNOC1 conformer 4, 7.28 kJ/mol
F -2.300 0.018 -1.828
C -1.534 1.024 -1.388
F -1.479 1.945 -2.331
F -2.168 1.542 -0.326
O -0.287 0.634 -1.104
C -0.173 -0.299 -0.012
C 1.133 -1.066 -0.204
N 1.671 -1.100 1.159
O 1.433 0.266 1.594
C 0.047 0.388 1.341
H -1.048 -0.944 -0.008
H 1.757 -0.500 -0.897
H 0.986 -2.079 -0.569
H 2.684 -1.146 1.136
H -0.523 -0.127 2.117
H -0.200 1.444 1.319